Tautomeric equilibria, calculated (isolated molecules, 298.15 K, ±0.3 to 0.8 kcal/mol):

tautomer A: tautomer B | ΔH (A to B) (kcal/mol) | ΔG (A to B) (kcal/mol) | B at equilibrium (%)
- C#CCNC(=O)O: C#CCN=C(O)O | 18.8 | 19.7 | <1
- O=C(CCO)OCCc1ccccc1: OCC=C(O)OCCc1ccccc1 | 27.1 | 26.2 | <1
- COC(=O)C1C=CCC=C1: COC(O)=C1C=CCC=C1 | 17.6 | 17.4 | <1
- Nc1cc([N+](=O)[O-])n[nH]1: N=C1CC([N+](=O)[O-])=NN1 | 14.0 | 13.8 | <1
- Nc1cc([N+](=O)[O-])n[nH]1: NC1=NN=C([N+](=O)[O-])C1 | 14.1 | 14.2 | <1
- Nc1cc([N+](=O)[O-])n[nH]1: NC1=CC(=[N+]([O-])O)N=N1 | 20.1 | 20.9 | <1
- Nc1cc([N+](=O)[O-])n[nH]1: N=C1CC([N+](=O)[O-])N=N1 | 22.6 | 22.7 | <1
- COc1ccnc(C(C)=O)c1: C=C(O)c1cc(OC)ccn1 | 8.6 | 9.3 | <1
- CCOC(CO)N(C)c1scc(C(N)=O)c1C=NO: CCOC(CO)N(C)c1scc(C(=N)O)c1CN=O | 28.3 | 27.0 | <1
- CCOC(CO)N(C)c1scc(C(N)=O)c1C=NO: CCOC(CO)N(C)c1scc(C(=N)O)c1C=NO | 14.8 | 14.3 | <1
- CCOC(CO)N(C)c1scc(C(N)=O)c1C=NO: CCOC(CO)N(C)c1scc(C(N)=O)c1CN=O | 15.8 | 15.4 | <1
- O=C1C(CO)CCC1C1CC1: OCC1CCC(C2CC2)=C1O | 9.3 | 9.1 | <1
- O=C1C(CO)CCC1C1CC1: OCC1=C(O)C(C2CC2)CC1 | 10.2 | 9.3 | <1
- CCC(N)n1cnnc1NC: CCC(N)n1cn[nH]c1=NC | 5.2 | 4.2 | <1